# Conformers of CC(C)(C)CO/C=C\c1ccc(Cl)cc1 (calculated, gas phase, atoms numbered as in the SMILES, hydrogens last, ±0.4 kJ/mol)

conformer: shape | ΔE (kJ/mol)
- 1: C1-C2-C5-O6 180°; C2-C5-O6-C7 -176°; C5-O6-C7-C8 -178°; C7-C8-C9-C10 -180° | 0.00
- 2: C1-C2-C5-O6 -60°; C2-C5-O6-C7 -173°; C5-O6-C7-C8 -177°; C7-C8-C9-C10 -178° | 0.18
- 3: C1-C2-C5-O6 -61°; C2-C5-O6-C7 100°; C5-O6-C7-C8 -167°; C7-C8-C9-C10 -4° | 1.20